Torsional energies, calculated (isolated molecules, the rest relaxed at each angle, atoms numbered as in the SMILES, hydrogens last, from a machine-learned potential, ±0.4 kJ/mol)

C1O[C@@H]1[C@@H]1CO1:

O2-C3-C4-C5 angle (degrees)	torsional energy (kJ/mol)
0	4.0
60	11.3
120	15.9
180	2.7
240	10.8
300	9.2

CC#C/C=N/OC(C)=O:

N5-O6-C7-C8 angle (degrees)	torsional energy (kJ/mol)
0	0.0
60	22.3
120	27.4
180	2.4
240	27.4
300	22.3

O=C1C[C@@H](C(F)F)C(=O)N1:

C3-C4-C5-F6 angle (degrees)	torsional energy (kJ/mol)
0	15.7
60	0.1
120	30.4
180	11.9
240	29.2
300	11.4

O=C=COC(F)(F)F:

C2-C3-O4-C5 angle (degrees)	torsional energy (kJ/mol)
0	15.1
60	5.3
120	1.3
180	13.2
240	1.3
300	5.3